**Conformers (computed, gas phase, atoms numbered as in the SMILES, hydrogens last, ±0.1 kcal/mol)**

C[S@](=O)CC(=O)SCc1cccs1

conformer	shape	relative energy (kcal/mol)
1	C1-S2-C4-C5 55°; S2-C4-C5-O6 -87°; C4-C5-S7-C8 -169°; C5-S7-C8-C9 76°; S7-C8-C9-C10 10°	0.00
2	C1-S2-C4-C5 39°; S2-C4-C5-O6 -101°; C4-C5-S7-C8 -172°; C5-S7-C8-C9 79°; S7-C8-C9-C10 -99°	0.02
3	C1-S2-C4-C5 -78°; S2-C4-C5-O6 70°; C4-C5-S7-C8 178°; C5-S7-C8-C9 -179°; S7-C8-C9-C10 -102°	1.17
4	C1-S2-C4-C5 66°; S2-C4-C5-O6 -79°; C4-C5-S7-C8 -176°; C5-S7-C8-C9 -176°; S7-C8-C9-C10 -93°	1.32
5	C1-S2-C4-C5 -60°; S2-C4-C5-O6 -57°; C4-C5-S7-C8 -179°; C5-S7-C8-C9 -173°; S7-C8-C9-C10 -101°	1.63

C[S@](=O)CSC(=O)CC(=O)O

conformer	shape	relative energy (kcal/mol)
1	C1-S2-C4-S5 61°; S2-C4-S5-C6 -103°; C4-S5-C6-O7 -2°; S5-C6-C8-C9 -97°; C6-C8-C9-O10 10°	0.00
2	C1-S2-C4-S5 -67°; S2-C4-S5-C6 -76°; C4-S5-C6-O7 -7°; S5-C6-C8-C9 -86°; C6-C8-C9-O10 6°	2.01
3	C1-S2-C4-S5 -74°; S2-C4-S5-C6 104°; C4-S5-C6-O7 0°; S5-C6-C8-C9 -131°; C6-C8-C9-O10 -125°	2.10
4	C1-S2-C4-S5 -174°; S2-C4-S5-C6 83°; C4-S5-C6-O7 4°; S5-C6-C8-C9 -162°; C6-C8-C9-O10 -108°	2.45
5	C1-S2-C4-S5 -72°; S2-C4-S5-C6 -80°; C4-S5-C6-O7 -2°; S5-C6-C8-C9 -177°; C6-C8-C9-O10 177°; hydrogen bond O11-H···O7 1.77 Å	2.86

C[S@](=O)CSC(=O)CC1CCC1

conformer	shape	relative energy (kcal/mol)
1	C1-S2-C4-S5 -74°; S2-C4-S5-C6 104°; C4-S5-C6-O7 -1°; S5-C6-C8-C9 179°; C6-C8-C9-C10 69°	0.00
2	C1-S2-C4-S5 -175°; S2-C4-S5-C6 82°; C4-S5-C6-O7 4°; S5-C6-C8-C9 100°; C6-C8-C9-C10 -174°	0.08
3	C1-S2-C4-S5 -70°; S2-C4-S5-C6 -85°; C4-S5-C6-O7 -3°; S5-C6-C8-C9 -178°; C6-C8-C9-C10 173°	0.15
4	C1-S2-C4-S5 -71°; S2-C4-S5-C6 -84°; C4-S5-C6-O7 0°; S5-C6-C8-C9 102°; C6-C8-C9-C10 172°	0.20
5	C1-S2-C4-S5 -71°; S2-C4-S5-C6 -82°; C4-S5-C6-O7 -5°; S5-C6-C8-C9 148°; C6-C8-C9-C10 -73°	0.72

C[S@](=O)CSC(=O)CN

conformer	shape	relative energy (kcal/mol)
1	C1-S2-C4-S5 -74°; S2-C4-S5-C6 105°; C4-S5-C6-O7 -2°; S5-C6-C8-N9 174°; C6-C8-N9-H17 -62°	0.00
2	C1-S2-C4-S5 -70°; S2-C4-S5-C6 -85°; C4-S5-C6-O7 -1°; S5-C6-C8-N9 -176°; C6-C8-N9-H17 61°	0.08
3	C1-S2-C4-S5 -174°; S2-C4-S5-C6 84°; C4-S5-C6-O7 1°; S5-C6-C8-N9 177°; C6-C8-N9-H17 55°	0.58
4	C1-S2-C4-S5 -73°; S2-C4-S5-C6 104°; C4-S5-C6-O7 -4°; S5-C6-C8-N9 150°; C6-C8-N9-H17 47°	0.97
5	C1-S2-C4-S5 -70°; S2-C4-S5-C6 -84°; C4-S5-C6-O7 -6°; S5-C6-C8-N9 154°; C6-C8-N9-H17 162°	1.32

C[S@](=O)CSC(=O)COC(F)(F)F

conformer	shape	relative energy (kcal/mol)
1	C1-S2-C4-S5 -69°; S2-C4-S5-C6 -83°; C4-S5-C6-O7 -3°; S5-C6-C8-O9 -5°; C6-C8-O9-C10 -106°	0.00
2	C1-S2-C4-S5 -174°; S2-C4-S5-C6 83°; C4-S5-C6-O7 3°; S5-C6-C8-O9 -169°; C6-C8-O9-C10 91°	1.90
3	C1-S2-C4-S5 -71°; S2-C4-S5-C6 -83°; C4-S5-C6-O7 1°; S5-C6-C8-O9 -166°; C6-C8-O9-C10 89°	2.02
4	C1-S2-C4-S5 -70°; S2-C4-S5-C6 -85°; C4-S5-C6-O7 2°; S5-C6-C8-O9 -172°; C6-C8-O9-C10 92°	2.03
5	C1-S2-C4-S5 -174°; S2-C4-S5-C6 85°; C4-S5-C6-O7 2°; S5-C6-C8-O9 -180°; C6-C8-O9-C10 -95°	2.16